## Reaction thermochemistry (calculated, gas phase, 298.15 K, machine-learned potential, ±0.03 eV)

{"reaction": "CP(C)C=C(c1ccncc1)C1CC1 + 1,3-butadiene, C=CC=C = CP(C)C1CC=CCC1(c1ccncc1)C1CC1", "reaction_enthalpy_ev": -1.390}
{"reaction": "CS(=O)(=O)C(=Cc1ccc([N+](=O)[O-])cc1)C1CC1 + chlorine, ClCl = CS(=O)(=O)C(=Cc1ccc([N+](=O)[O-])cc1Cl)C1CC1 + hydrogen chloride, Cl", "reaction_enthalpy_ev": -1.204}
{"reaction": "CS(=O)(=O)C(=Cc1ccccc1)C1CC1 + chlorine, ClCl = CS(=O)(=O)C(=Cc1ccccc1)C1CC1Cl + hydrogen chloride, Cl", "reaction_enthalpy_ev": -1.245}
{"reaction": "CS(=O)C(=CCCl)C1CC1 + chlorine, ClCl = CS(=O)C(=CC(Cl)Cl)C1CC1 + hydrogen chloride, Cl", "reaction_enthalpy_ev": -1.137}
{"reaction": "CS(=O)C(=Cc1ccc(Cl)cc1)C1CC1 + methane, C = methylcyclopropane, CC1CC1 + CS(=O)C=Cc1ccc(Cl)cc1", "reaction_enthalpy_ev": 0.269}
{"reaction": "CS(=O)C=C(N)C1CC1 + chlorine, ClCl = CS(=O)C=C(N)C1CC1Cl + hydrogen chloride, Cl", "reaction_enthalpy_ev": -1.212}
{"reaction": "CSC=C(B(O)O)C1CC1 + water, O = CSC(O)C(B(O)O)C1CC1", "reaction_enthalpy_ev": -0.291}
{"reaction": "CSC=C(CCl)C1CC1 + water, O = CSCC(O)(CCl)C1CC1", "reaction_enthalpy_ev": -0.492}
{"reaction": "C[Si](C)(C)C(=CC(F)(F)F)C1CC1 + bromine, BrBr = C[Si](C)(C)C(Br)(C1CC1)C(Br)C(F)(F)F", "reaction_enthalpy_ev": -0.972}
{"reaction": "C[Si](C)(C)C(=CCN)C1CC1 + 1,3-butadiene, C=CC=C = C[Si](C)(C)C1(C2CC2)CC=CCC1CN", "reaction_enthalpy_ev": -1.472}
{"reaction": "C[Si](C)(C)C(=C[SiH3])C1CC1 + methane, C = methylcyclopropane, CC1CC1 + C[Si](C)(C)C=C[SiH3]", "reaction_enthalpy_ev": 0.174}
{"reaction": "C[Si](C)(C)C=C(Br)C1CC1 + hydrogen chloride, Cl = C[Si](C)(C)C=C(Cl)C1CC1 + hydrogen bromide, Br", "reaction_enthalpy_ev": 0.046}